Distorted molecules, computed positions (Å), relaxed positions (Å), forces (eV/Å, ±0.009) and work on the way back, half of force times distance (eV). Atoms in the order of the SMILES, hydrogens last

CC(C)(C)C1=C[C@H](C(=O)O)C1:

atom	x (Å)	y (Å)	z (Å)	x0 (Å)	y0 (Å)	z0 (Å)	Fx (eV/Å)	Fy (eV/Å)	Fz (eV/Å)	work (eV)
C1	1.725	-0.875	1.561	1.725	-0.875	1.561	-0.021	0.028	0.013	0.000
C2	0.284	-0.425	1.301	0.284	-0.425	1.301	-0.038	-0.072	0.001	0.000
C3	-0.120	0.639	2.315	-0.120	0.639	2.315	-2.126	-2.776	0.228	0.000
C4	-0.650	-1.633	1.409	-0.650	-1.633	1.409	-0.009	-0.025	0.003	0.000
C5	0.195	0.131	-0.083	0.195	0.131	-0.083	-0.001	-0.017	0.003	0.000
C6	-0.139	1.319	-0.610	-0.139	1.319	-0.610	0.002	0.002	0.000	0.000
C7	0.100	0.868	-2.043	0.100	0.868	-2.043	-0.003	-0.013	-0.019	0.000
C8	-1.133	0.879	-2.898	-1.133	0.879	-2.898	0.018	-0.004	0.028	0.000
O9	-1.836	-0.062	-3.155	-1.836	-0.062	-3.155	-0.005	0.003	-0.004	0.000
O10	-1.403	2.127	-3.341	-1.403	2.127	-3.341	-0.018	-0.004	-0.021	0.000
C11	0.484	-0.508	-1.433	0.484	-0.508	-1.433	0.022	0.031	0.005	0.000
H12	2.414	-0.033	1.490	2.414	-0.033	1.490	0.005	0.005	0.002	0.000
H13	1.811	-1.306	2.559	1.811	-1.306	2.559	-0.005	-0.004	0.000	0.000
H14	2.033	-1.630	0.838	2.033	-1.630	0.838	0.009	-0.017	-0.008	0.000
H15	0.484	1.437	2.258	0.536	1.507	2.252	2.255	2.965	-0.233	0.163
H16	-0.058	0.239	3.327	-0.058	0.239	3.327	-0.050	-0.062	0.005	0.000
H17	-1.145	0.971	2.143	-1.145	0.971	2.143	-0.037	-0.058	0.006	0.000
H18	-0.381	-2.403	0.686	-0.381	-2.403	0.686	0.002	-0.001	-0.002	0.000
H19	-1.684	-1.341	1.224	-1.684	-1.341	1.224	0.011	0.004	0.002	0.000
H20	-0.588	-2.068	2.408	-0.588	-2.068	2.408	0.005	0.011	-0.017	0.000
H21	-0.465	2.266	-0.204	-0.465	2.266	-0.204	-0.003	0.011	0.007	0.000
H22	0.903	1.392	-2.562	0.903	1.392	-2.562	-0.002	0.007	0.004	0.000
H23	-2.222	2.059	-3.848	-2.222	2.059	-3.848	0.009	0.007	0.004	0.000
H24	-0.181	-1.315	-1.729	-0.181	-1.315	-1.729	-0.011	-0.022	-0.001	0.000
H25	1.522	-0.796	-1.603	1.522	-0.796	-1.603	-0.011	0.002	-0.005	0.000

Sum of the work: 0.163 eV. Energy above the relaxed shape: 0.150 eV

COc1ccc(/C=C\C(=O)OCC(F)(F)F)cc1:

atom	x (Å)	y (Å)	z (Å)	x0 (Å)	y0 (Å)	z0 (Å)	Fx (eV/Å)	Fy (eV/Å)	Fz (eV/Å)	work (eV)
C1	-0.211	-3.462	-4.082	-0.146	-3.476	-4.103	3.450	-2.633	-1.294	0.144
O2	0.536	-2.278	-4.278	0.564	-2.265	-4.294	-0.071	0.333	-0.134	0.002
C3	0.520	-1.396	-3.274	0.593	-1.397	-3.255	1.670	1.529	0.417	0.064
C4	1.316	-0.173	-3.414	1.290	-0.206	-3.477	-1.210	-7.507	-8.571	0.410
C5	1.268	0.668	-2.504	1.369	0.735	-2.473	3.826	9.788	4.532	0.591
C6	0.747	0.480	-1.242	0.765	0.536	-1.218	0.635	4.692	1.668	0.157
C7	0.838	1.642	-0.217	0.928	1.618	-0.254	1.917	-2.304	-4.431	0.196
C8	0.541	1.843	1.036	0.541	1.852	1.020	-0.619	-0.649	-0.134	-0.002
C9	-0.198	1.094	1.942	-0.239	1.025	1.944	-3.972	-6.035	1.552	0.291
O10	-0.746	-0.060	1.817	-0.726	-0.068	1.785	2.067	3.155	-0.585	0.017
O11	-0.415	1.668	3.124	-0.371	1.691	3.123	2.082	2.319	-0.913	0.073
C12	-1.067	0.950	4.063	-1.117	0.990	4.098	-4.499	1.157	0.830	0.150
C13	-1.193	1.856	5.294	-1.184	1.877	5.315	0.820	0.476	-0.073	0.008
F14	-1.784	3.051	4.966	-1.789	3.035	5.057	0.256	-1.633	0.738	0.046
F15	0.032	2.174	5.784	0.026	2.152	5.802	-0.880	-0.226	-0.119	0.004
F16	-1.871	1.212	6.277	-1.879	1.256	6.274	0.335	0.957	-0.971	0.021
C17	0.107	-0.654	-1.103	0.073	-0.662	-1.017	-2.680	-0.516	6.636	0.333
C18	-0.049	-1.556	-2.036	-0.015	-1.619	-2.022	-1.919	-6.177	-2.743	0.143
H19	-1.214	-3.247	-3.884	-1.200	-3.284	-3.895	-1.526	0.027	0.275	-0.013
H20	0.305	-4.126	-3.293	0.285	-4.061	-3.289	-1.082	1.132	-0.739	0.046
H21	-0.016	-4.059	-5.059	-0.053	-4.025	-5.033	-0.900	1.115	1.569	0.056
H22	1.744	-0.078	-4.463	1.757	-0.047	-4.438	-0.260	0.293	1.686	0.024
H23	1.921	1.703	-2.648	1.911	1.654	-2.657	-1.778	-2.522	0.235	0.070
H24	1.494	2.432	-0.616	1.503	2.439	-0.669	-0.598	-0.280	-0.113	-0.001
H25	0.828	2.756	1.344	0.842	2.795	1.452	0.898	2.875	1.554	0.146
H26	-2.170	0.803	3.731	-2.128	0.787	3.752	1.752	-0.224	0.534	0.044
H27	-0.633	0.038	4.320	-0.636	0.051	4.368	0.774	-1.470	0.324	-0.003
H28	-0.347	-0.840	-0.086	-0.401	-0.850	-0.069	0.462	0.073	-1.264	-0.024
H29	-0.601	-2.566	-1.791	-0.558	-2.531	-1.826	1.049	2.252	-0.467	0.070

Sum of the work: 3.066 eV. Energy above the relaxed shape: 3.066 eV